Enthalpies of homolysis (calculated, isolated molecules, 298.15 K, machine-learned potential, ±0.6 kcal/mol):

CC(=O)CC(=O)ON=CC#N:

bond: radicals formed; enthalpy of homolysis (kcal/mol)
N-O: CC(=O)CC([O])=O + [N]=CC#N; 54.0
C-O: CC(=O)C[C]=O + N#CC=N[O]; 71.7
C-C: C[C]=O + [CH2]C(=O)ON=CC#N; 78.0
C-C: [CH2]C(C)=O + N#CC=NO[C]=O; 86.2
C-C: [CH3] + N#CC=NOC(=O)C[C]=O; 86.6
C-H: CC(=O)[CH]C(=O)ON=CC#N + [H]; 93.1
C-H: [CH2]C(=O)CC(=O)ON=CC#N + [H]; 97.1
C-H: CC(=O)CC(=O)ON=[C]C#N + [H]; 104.9
C-C: [CH]=NOC(=O)CC(C)=O + [C]#N; 120.7

CC(=O)CC=NOC(=O)CCC(=O)O:

N-O: CC(=O)CC=[N] + [O]C(=O)CCC(=O)O; 53.4
C-C: C[C]=O + [CH2]C=NOC(=O)CCC(=O)O; 71.2
C-O: CC(=O)CC=N[O] + O=[C]CCC(=O)O; 75.1
C-H: CC(=O)[CH]C=NOC(=O)CCC(=O)O + [H]; 84.6
C-C: [CH2]C(=O)ON=CCC(C)=O + [CH2]C(=O)O; 84.8
C-C: [CH3] + O=[C]CC=NOC(=O)CCC(=O)O; 86.9
C-C: [CH2]C(C)=O + [CH]=NOC(=O)CCC(=O)O; 92.3
C-C: CC(=O)CC=NO[C]=O + [CH2]CC(=O)O; 93.7
C-C: [CH2]CC(=O)ON=CCC(C)=O + O=[C]O; 95.1
C-H: CC(=O)CC=NOC(=O)C[CH]C(=O)O + [H]; 96.8
C-H: CC(=O)CC=NOC(=O)[CH]CC(=O)O + [H]; 96.9
C-H: [CH2]C(=O)CC=NOC(=O)CCC(=O)O + [H]; 97.3
C-H: CC(=O)C[C]=NOC(=O)CCC(=O)O + [H]; 105.8
C-O: CC(=O)CC=NOC(=O)CC[C]=O + [OH]; 111.5
O-H: CC(=O)CC=NOC(=O)CCC([O])=O + [H]; 111.7